# Reaction enthalpies from bond strengths, calculated (isolated molecules, 298.15 K, bond dissociation enthalpies in kJ/mol, ±2 kJ/mol)

O=C(NCCO)Nc1ccccc1 + S -> OCS + CNC(=O)Nc1ccccc1
Broken: C-C in O=C(NCCO)Nc1ccccc1 347, S-H in S 380
Formed: C-S in OCS 305, C-H in CNC(=O)Nc1ccccc1 393
ΔH = 727 - 698 = 29 kJ/mol